**Computed enthalpies of isomers (gas phase, 298.15 K)**

C7H11N3O3 (±1 kJ/mol):

isomer,ΔH relative to the lowest isomer listed (kJ/mol)
CC(=O)N[C@]1(/C=N/O)C[C@H]1/C=N/O,0
CC(=O)N[C@]1(/C=N/O)C[C@@H]1/C=N\O,1
CC(=O)N[C@]1(/C=N/O)C[C@H]1/C=N\O,4
CC(=O)N[C@]1(/C=N\O)C[C@H]1/C=N/O,4

C16H18FN3O (±1.3 kJ/mol):

isomer,ΔH relative to the lowest isomer listed (kJ/mol)
Fc1c(/C=C/[C@H]2CCCCOCC2)nnc2ncccc12,0
Fc1c(/C=C\[C@H]2CCCCOCC2)nnc2ncccc12,17

C5H6O2 (±1.4 kJ/mol):

isomer,ΔH relative to the lowest isomer listed (kJ/mol)
C=C/C=C(\O)C=O,0
C=C(C)C(=O)C=O,9
O=C[C@H]1CCC1=O,11
COc1ccco1,21
C=CCC(=O)C=O,23
O=CC(=O)C1CC1,33
CC(=O)[C@H]1CC1=O,61
O=C1C[C@H]1[C@@H]1CO1,193

C11H18O2 (±1 kJ/mol):

isomer,ΔH relative to the lowest isomer listed (kJ/mol)
CC(C)(C)C(=O)/C=C/[C@H](O)C1CC1,0
CC(C)(C)C(=O)/C=C\[C@H](O)C1CC1,3

C3H7BClNO3 (±1.7 kJ/mol):

isomer,ΔH relative to the lowest isomer listed (kJ/mol)
O=C(CB(O)O)NCCl,0
O=N[C@H](CCCl)B(O)O,278

C17H19N3OS2 (±1.4 kJ/mol):

isomer,ΔH relative to the lowest isomer listed (kJ/mol)
C#C/C(=C/C=C/c1cncs1)NC(=O)C/N=C/[C@H]1CCCSC1,0
C#C/C(=C\C=C/c1cncs1)NC(=O)C/N=C\[C@H]1CCCSC1,13
C#C/C(=C/C=C\c1cncs1)NC(=O)C/N=C/[C@H]1CCCSC1,18
C#C/C(=C/C=C/c1cncs1)NC(=O)C/N=C\[C@H]1CCCSC1,22

C7H11FO (±0.8 kJ/mol):

isomer,ΔH relative to the lowest isomer listed (kJ/mol)
C=C[C@H](CF)O/C=C/C,0
C=C[C@H](CF)O/C=C\C,0

C4H8BNO4 (±0.8 kJ/mol):

isomer,ΔH relative to the lowest isomer listed (kJ/mol)
O/N=C(\CB(O)O)[C@H]1CO1,0
O/N=C(/CB(O)O)[C@H]1CO1,7